Conformers, calculated (isolated molecules, atoms numbered as in the SMILES, hydrogens last, from a machine-learned potential, ±0.1 kcal/mol)

C=Cc1cncc(O[C@]2(C)c3occ(CC(C)=O)c3C[C@@H]2C)c1:

| conformer | shape | ΔE (kcal/mol) |
| --- | --- | --- |
| 1 | C1-C2-C3-C4 179°; C6-C7-O8-C9 -97°; C7-O8-C9-C10 87°; C13-C14-C15-C16 -115°; C14-C15-C16-C17 -180° | 0.00 |
| 2 | C1-C2-C3-C4 178°; C6-C7-O8-C9 -97°; C7-O8-C9-C10 85°; C13-C14-C15-C16 -116°; C14-C15-C16-C17 -171° | 0.02 |
| 3 | C1-C2-C3-C4 178°; C6-C7-O8-C9 -65°; C7-O8-C9-C10 171°; C13-C14-C15-C16 -124°; C14-C15-C16-C17 82° | 0.68 |
| 4 | C1-C2-C3-C4 -14°; C6-C7-O8-C9 124°; C7-O8-C9-C10 171°; C13-C14-C15-C16 -96°; C14-C15-C16-C17 -66° | 1.12 |
| 5 | C1-C2-C3-C4 -14°; C6-C7-O8-C9 8°; C7-O8-C9-C10 65°; C13-C14-C15-C16 122°; C14-C15-C16-C17 -175° | 3.26 |

C=Cc1cncc(O[C@]2(Oc3n[nH]c(B(O)O)n3)OC[C@@]2(Cl)Br)c1:

| conformer | shape | ΔE (kcal/mol) |
| --- | --- | --- |
| 1 | C1-C2-C3-C4 -175°; C6-C7-O8-C9 151°; C7-O8-C9-O10 -40°; O8-C9-O10-C11 -58°; C9-O10-C11-N12 2° | 0.00 |
| 2 | C1-C2-C3-C4 -178°; C6-C7-O8-C9 -54°; C7-O8-C9-O10 146°; O8-C9-O10-C11 -57°; C9-O10-C11-N12 165° | 1.15 |
| 3 | C1-C2-C3-C4 178°; C6-C7-O8-C9 174°; C7-O8-C9-O10 -57°; O8-C9-O10-C11 -172°; C9-O10-C11-N12 -153° | 1.48 |
| 4 | C1-C2-C3-C4 18°; C6-C7-O8-C9 -55°; C7-O8-C9-O10 147°; O8-C9-O10-C11 -60°; C9-O10-C11-N12 171° | 1.69 |
| 5 | C1-C2-C3-C4 -27°; C6-C7-O8-C9 -161°; C7-O8-C9-O10 55°; O8-C9-O10-C11 -141°; C9-O10-C11-N12 -76° | 7.56 |

C=Cc1cncc2cc(S(=O)(=O)NC=O)cc(/C=N\O)c12:

| conformer | shape | ΔE (kcal/mol) |
| --- | --- | --- |
| 1 | C1-C2-C3-C4 -45°; C8-C9-S10-O11 142°; C9-S10-N13-C14 -90°; S10-N13-C14-O15 174°; C16-C17-C18-N19 -51° | 0.00 |
| 2 | C1-C2-C3-C4 -45°; C8-C9-S10-O11 -8°; C9-S10-N13-C14 94°; S10-N13-C14-O15 -177°; C16-C17-C18-N19 -48° | 0.58 |
| 3 | C1-C2-C3-C4 -46°; C8-C9-S10-O11 -149°; C9-S10-N13-C14 -87°; S10-N13-C14-O15 176°; C16-C17-C18-N19 -50° | 0.77 |
| 4 | C1-C2-C3-C4 -45°; C8-C9-S10-O11 156°; C9-S10-N13-C14 63°; S10-N13-C14-O15 -1°; C16-C17-C18-N19 -51° | 1.45 |
| 5 | C1-C2-C3-C4 -45°; C8-C9-S10-O11 -23°; C9-S10-N13-C14 -63°; S10-N13-C14-O15 2°; C16-C17-C18-N19 -50° | 1.75 |

C=Cc1cncc2cc(S(=O)(=O)c3ccccc3)[nH]c12:

| conformer | shape | ΔE (kcal/mol) |
| --- | --- | --- |
| 1 | C1-C2-C3-C4 -157°; C8-C9-S10-O11 -26°; C9-S10-C13-C14 -89° | 0.00 |
| 2 | C1-C2-C3-C4 157°; C8-C9-S10-O11 -162°; C9-S10-C13-C14 -90° | 0.18 |
| 3 | C1-C2-C3-C4 31°; C8-C9-S10-O11 32°; C9-S10-C13-C14 -84° | 1.01 |
| 4 | C1-C2-C3-C4 -32°; C8-C9-S10-O11 -25°; C9-S10-C13-C14 -85° | 1.01 |